Conformers (calculated, isolated molecules, atoms numbered as in the SMILES, hydrogens last, ±0.1 kcal/mol)

O=C(c1nnc[nH]1)[C@@]12CCCCC[C@H]1CCCCN2/C=N\O:

| conformer | shape | ΔE (kcal/mol) |
| --- | --- | --- |
| 1 | O1-C2-C3-N4 26°; O1-C2-C8-C9 -117°; C18-N19-C20-N21 58°; C20-N21-O22-H45 177° | 0.00 |
| 2 | O1-C2-C3-N4 -173°; O1-C2-C8-C9 -113°; C18-N19-C20-N21 79°; C20-N21-O22-H45 15°; hydrogen bond O22-H···N4 2.10 Å | 1.24 |
| 3 | O1-C2-C3-N4 -168°; O1-C2-C8-C9 116°; C18-N19-C20-N21 -61°; C20-N21-O22-H45 -177° | 2.62 |

O=C(c1nnc[nH]1)N(CO)C1CCCCC1:

| conformer | shape | ΔE (kcal/mol) |
| --- | --- | --- |
| 1 | O1-C2-C3-N4 -164°; O1-C2-N8-C9 -171°; C2-N8-C9-O10 -85°; N8-C9-O10-H21 83°; C2-N8-C11-C12 -106°; N8 on C11 equatorial; hydrogen bond O10-H···N4 2.02 Å | 0.00 |
| 2 | O1-C2-C3-N4 -159°; O1-C2-N8-C9 -178°; C2-N8-C9-O10 -82°; N8-C9-O10-H21 84°; C2-N8-C11-C12 -156°; N8 on C11 equatorial; hydrogen bond O10-H···N4 2.05 Å | 1.28 |
| 3 | O1-C2-C3-N4 162°; O1-C2-N8-C9 169°; C2-N8-C9-O10 89°; N8-C9-O10-H21 -82°; C2-N8-C11-C12 73°; N8 on C11 equatorial; hydrogen bond O10-H···N4 2.04 Å | 1.52 |
| 4 | O1-C2-C3-N4 172°; O1-C2-N8-C9 -4°; C2-N8-C9-O10 71°; N8-C9-O10-H21 -69°; C2-N8-C11-C12 115°; N8 on C11 equatorial; hydrogen bond O10-H···O1 2.24 Å | 2.44 |

O=C(c1nnc[nH]1)N1C[C@@H]2CC[C@@H]21:

| conformer | shape | ΔE (kcal/mol) |
| --- | --- | --- |
| 1 | O1-C2-C3-N4 179°; O1-C2-N8-C9 -4° | 0.00 |
| 2 | O1-C2-C3-N4 -179°; O1-C2-N8-C9 172° | 0.39 |

O=C(c1nncc2ccccc12)[C@@H]1CCCC[C@@H]1S:

| conformer | shape | ΔE (kcal/mol) |
| --- | --- | --- |
| 1 | O1-C2-C3-N4 -146°; O1-C2-C13-C14 1°; C17-C18-S19-H35 -69°; C2 on C13 equatorial; S19 on C18 axial | 0.00 |
| 2 | O1-C2-C3-N4 144°; O1-C2-C13-C14 126°; C17-C18-S19-H35 167°; C2 on C13 equatorial; S19 on C18 axial | 1.50 |
| 3 | O1-C2-C3-N4 152°; O1-C2-C13-C14 111°; C17-C18-S19-H35 -60°; C2 on C13 axial; S19 on C18 equatorial | 1.75 |
| 4 | O1-C2-C3-N4 -155°; O1-C2-C13-C14 85°; C17-C18-S19-H35 -54°; C2 on C13 axial; S19 on C18 equatorial | 1.97 |